**Heats of reaction (calculated, gas phase, 298.15 K, ±3 kJ/mol)**

reaction,heat of reaction (kJ/mol),Gibbs energy of reaction (kJ/mol)
O=C(O)CC(=O)OCCl + CN (methylamine) ⇌ CNC(=O)CC(=O)OCCl + O (water),-40.1,-36.0
CS(=O)(=O)CNc1cccc(Cl)c1 + ClCl (chlorine) ⇌ O=S(=O)(CCl)CNc1cccc(Cl)c1 + Cl (hydrogen chloride),-90.6,-87.8